# Bond strengths (calculated, isolated molecules, 298.15 K, machine-learned potential, ±2 kJ/mol)

## NNC(F)(F)C1CO1

| bond | radicals formed | bond dissociation enthalpy (kJ/mol) |
| --- | --- | --- |
| N-N | [NH2] (amino radical) + [NH]C(F)(F)C1CO1 | 301.1 |
| C-N | [NH]N + F[C](F)C1CO1 | 337.1 |
| N-H | N[N]C(F)(F)C1CO1 + [H] (hydrogen atom) | 352.1 |
| N-H | [NH]NC(F)(F)C1CO1 + [H] (hydrogen atom) | 366.8 |
| C-C | NN[C](F)F + [CH]1CO1 | 416.8 |
| C-H | NNC(F)(F)C1[CH]O1 + [H] (hydrogen atom) | 440.4 |
| C-H | NNC(F)(F)[C]1CO1 + [H] (hydrogen atom) | 443.4 |
| C-F | NN[C](F)C1CO1 + [F] (fluorine atom) | 503.6 |

## Nc1ccc(CSSC[N+](=O)[O-])cc1

| bond | radicals formed | bond dissociation enthalpy (kJ/mol) |
| --- | --- | --- |
| C-S | [CH2]c1ccc(N)cc1 + O=[N+]([O-])CS[S] | 219.5 |
| C-N | [CH2]SSCc1ccc(N)cc1 + O=[N+][O-] | 224.8 |
| C-S | Nc1ccc(CS[S])cc1 + [CH2][N+](=O)[O-] | 242.8 |
| S-S | Nc1ccc(C[S])cc1 + O=[N+]([O-])C[S] | 289.0 |
| C-H | Nc1ccc([CH]SSC[N+](=O)[O-])cc1 + [H] (hydrogen atom) | 361.0 |
| C-H | Nc1ccc(CSS[CH][N+](=O)[O-])cc1 + [H] (hydrogen atom) | 370.4 |
| N-H | [NH]c1ccc(CSSC[N+](=O)[O-])cc1 + [H] (hydrogen atom) | 379.7 |
| C-C | Nc1cc[c]cc1 + [CH2]SSC[N+](=O)[O-] | 424.5 |
| C-N | [NH2] (amino radical) + O=[N+]([O-])CSSCc1cc[c]cc1 | 437.6 |
| C-H | Nc1c[c]c(CSSC[N+](=O)[O-])cc1 + [H] (hydrogen atom) | 471.8 |
| C-H | Nc1[c]cc(CSSC[N+](=O)[O-])cc1 + [H] (hydrogen atom) | 475.0 |

## N#Cc1ccc(C(N)CCl)cc1

| bond | radicals formed | bond dissociation enthalpy (kJ/mol) |
| --- | --- | --- |
| C-C | N#Cc1ccc([CH]N)cc1 + [CH2]Cl | 288.7 |
| C-N | N#Cc1ccc([CH]CCl)cc1 + [NH2] (amino radical) | 316.5 |
| C-H | N#Cc1ccc([C](N)CCl)cc1 + [H] (hydrogen atom) | 334.0 |
| C-Cl | [CH2]C(N)c1ccc(C#N)cc1 + [Cl] (chlorine atom) | 360.2 |
| C-C | N#Cc1cc[c]cc1 + N[CH]CCl | 394.1 |
| C-H | N#Cc1ccc(C(N)[CH]Cl)cc1 + [H] (hydrogen atom) | 417.9 |
| N-H | N#Cc1ccc(C([NH])CCl)cc1 + [H] (hydrogen atom) | 427.6 |
| C-H | N#Cc1c[c]c(C(N)CCl)cc1 + [H] (hydrogen atom) | 474.0 |
| C-H | N#Cc1[c]cc(C(N)CCl)cc1 + [H] (hydrogen atom) | 478.3 |
| C-C | [C]#N + NC(CCl)c1cc[c]cc1 | 559.7 |

## CC(C)(C)CC(O)CC1CC1

| bond | radicals formed | bond dissociation enthalpy (kJ/mol) |
| --- | --- | --- |
| C-C | CC(C)(C)C[CH]O + [CH2]C1CC1 | 347.5 |
| C-C | [CH2]C(C)(C)C + O[CH]CC1CC1 | 356.2 |
| C-C | C[C](C)C (tert-butyl radical) + [CH2]C(O)CC1CC1 | 359.6 |
| C-C | [CH3] (methyl radical) + C[C](C)CC(O)CC1CC1 | 362.6 |
| C-H | CC(C)(C)C[C](O)CC1CC1 + [H] (hydrogen atom) | 386.4 |
| C-O | CC(C)(C)C[CH]CC1CC1 + [OH] (hydroxyl radical) | 396.0 |
| C-H | CC(C)(C)CC(O)[CH]C1CC1 + [H] (hydrogen atom) | 409.3 |
| C-H | CC(C)(C)[CH]C(O)CC1CC1 + [H] (hydrogen atom) | 416.1 |
| C-C | [CH2]C(O)CC(C)(C)C + [CH]1CC1 | 417.4 |
| C-H | [CH2]C(C)(C)CC(O)CC1CC1 + [H] (hydrogen atom) | 428.7 |
| O-H | CC(C)(C)CC([O])CC1CC1 + [H] (hydrogen atom) | 441.0 |
| C-H | CC(C)(C)CC(O)C[C]1CC1 + [H] (hydrogen atom) | 444.0 |
| C-H | CC(C)(C)CC(O)CC1[CH]C1 + [H] (hydrogen atom) | 454.8 |